**Bond strengths (calculated, gas phase, 298.15 K, some bonds left out, from a machine-learned potential, ±2 kJ/mol)**

**C=CCC=C=CBr**

bond,radicals formed,bond dissociation enthalpy (kJ/mol)
C-C,[CH]=C + [CH2]C=C=CBr,361
C-C,[CH2]C=C + [CH]=C=CBr,269
C-Br,[CH]=C=CCC=C + [Br],242
C-H,[CH]=CCC=C=CBr + [H],468
C-H,C=[C]CC=C=CBr + [H],456
C-H,C=C[CH]C=C=CBr + [H],321
C-H,C=CC[C]=C=CBr + [H],364
C-H,C=CCC=C=[C]Br + [H],398

**CCCC(=O)Nc1cccc(C(=O)OC)c1**

bond,radicals formed,bond dissociation enthalpy (kJ/mol)
C-C,[CH3] + [CH2]CC(=O)Nc1cccc(C(=O)OC)c1,377
C-C,[CH2]C + [CH2]C(=O)Nc1cccc(C(=O)OC)c1,359
C-C,[CH2]CC + COC(=O)c1cccc(N[C]=O)c1,368
C-N,CCC[C]=O + COC(=O)c1cccc([NH])c1,353
C-N,CCCC([NH])=O + COC(=O)c1c[c]ccc1,463
C-C,CCCC(=O)Nc1c[c]ccc1 + CO[C]=O,452
C-O,CCCC(=O)Nc1cccc([C]=O)c1 + C[O],422
C-O,CCCC(=O)Nc1cccc(C([O])=O)c1 + [CH3],367
C-H,[CH2]CCC(=O)Nc1cccc(C(=O)OC)c1 + [H],426
C-H,C[CH]CC(=O)Nc1cccc(C(=O)OC)c1 + [H],416
C-H,CC[CH]C(=O)Nc1cccc(C(=O)OC)c1 + [H],392
N-H,CCCC(=O)[N]c1cccc(C(=O)OC)c1 + [H],409
C-H,CCCC(=O)Nc1[c]ccc(C(=O)OC)c1 + [H],474
C-H,CCCC(=O)Nc1c[c]cc(C(=O)OC)c1 + [H],472
C-H,CCCC(=O)Nc1cc[c]c(C(=O)OC)c1 + [H],479
C-H,[CH2]OC(=O)c1cccc(NC(=O)CCC)c1 + [H],415
C-H,CCCC(=O)Nc1[c]c(C(=O)OC)ccc1 + [H],478

**CC(=O)CNc1cccc(O)c1**

bond,radicals formed,bond dissociation enthalpy (kJ/mol)
C-C,[CH3] + O=[C]CNc1cccc(O)c1,365
C-C,C[C]=O + [CH2]Nc1cccc(O)c1,318
C-N,[CH2]C(C)=O + [NH]c1cccc(O)c1,288
C-N,CC(=O)C[NH] + Oc1c[c]ccc1,426
C-O,CC(=O)CNc1c[c]ccc1 + [OH],467
C-H,[CH2]C(=O)CNc1cccc(O)c1 + [H],405
N-H,CC(=O)C[N]c1cccc(O)c1 + [H],378
C-H,CC(=O)CNc1[c]ccc(O)c1 + [H],477
C-H,CC(=O)CNc1c[c]cc(O)c1 + [H],471
C-H,CC(=O)CNc1cc[c]c(O)c1 + [H],479
O-H,CC(=O)CNc1cccc([O])c1 + [H],361
C-H,CC(=O)CNc1[c]c(O)ccc1 + [H],480

**CC(C)(C)CC(=O)Nc1ccccc1**

bond,radicals formed,bond dissociation enthalpy (kJ/mol)
C-C,[CH3] + C[C](C)CC(=O)Nc1ccccc1,363
C-C,C[C](C)C + [CH2]C(=O)Nc1ccccc1,347
C-C,[CH2]C(C)(C)C + O=[C]Nc1ccccc1,367
C-N,CC(C)(C)C[C]=O + [NH]c1ccccc1,346
C-N,CC(C)(C)CC([NH])=O + [c]1ccccc1,461
C-H,[CH2]C(C)(C)CC(=O)Nc1ccccc1 + [H],429
C-H,CC(C)(C)[CH]C(=O)Nc1ccccc1 + [H],396
N-H,CC(C)(C)CC(=O)[N]c1ccccc1 + [H],405
C-H,CC(C)(C)CC(=O)Nc1[c]cccc1 + [H],472
C-H,CC(C)(C)CC(=O)Nc1c[c]ccc1 + [H],471
C-H,CC(C)(C)CC(=O)Nc1cc[c]cc1 + [H],475

**CC(=O)OC(=O)C=CC(O)c1ccc(Cl)cc1**

bond,radicals formed,bond dissociation enthalpy (kJ/mol)
C-C,[CH3] + O=[C]OC(=O)C=CC(O)c1ccc(Cl)cc1,379
C-O,C[C]=O + [O]C(=O)C=CC(O)c1ccc(Cl)cc1,376
C-O,CC([O])=O + O=[C]C=CC(O)c1ccc(Cl)cc1,373
C-C,CC(=O)O[C]=O + [CH]=CC(O)c1ccc(Cl)cc1,428
C-C,[CH]=CC(=O)OC(C)=O + O[CH]c1ccc(Cl)cc1,365
C-O,CC(=O)OC(=O)C=C[CH]c1ccc(Cl)cc1 + [OH],303
C-C,CC(=O)OC(=O)C=C[CH]O + Clc1cc[c]cc1,341
C-Cl,CC(=O)OC(=O)C=CC(O)c1cc[c]cc1 + [Cl],405
C-H,[CH2]C(=O)OC(=O)C=CC(O)c1ccc(Cl)cc1 + [H],409
C-H,CC(=O)OC(=O)[C]=CC(O)c1ccc(Cl)cc1 + [H],471
C-H,CC(=O)OC(=O)C=[C]C(O)c1ccc(Cl)cc1 + [H],464
C-H,CC(=O)OC(=O)C=C[C](O)c1ccc(Cl)cc1 + [H],273
O-H,CC(=O)OC(=O)C=CC([O])c1ccc(Cl)cc1 + [H],448
C-H,CC(=O)OC(=O)C=CC(O)c1[c]cc(Cl)cc1 + [H],473
C-H,CC(=O)OC(=O)C=CC(O)c1c[c]c(Cl)cc1 + [H],480

**C#CCC(=N)c1ccc(C#N)cc1**

bond,radicals formed,bond dissociation enthalpy (kJ/mol)
C-C,[C]#C + [CH2]C(=N)c1ccc(C#N)cc1,488
C-C,C#C[CH2] + N#Cc1ccc([C]=N)cc1,326
C-C,C#CC[C]=N + N#Cc1cc[c]cc1,441
C-C,C#CCC(=N)c1cc[c]cc1 + [C]#N,559
C-H,[C]#CCC(=N)c1ccc(C#N)cc1 + [H],560
C-H,C#C[CH]C(=N)c1ccc(C#N)cc1 + [H],351
N-H,C#CCC(=[N])c1ccc(C#N)cc1 + [H],393
C-H,C#CCC(=N)c1[c]cc(C#N)cc1 + [H],468
C-H,C#CCC(=N)c1c[c]c(C#N)cc1 + [H],480

**C=CCNC(=O)CN(C)C**

bond,radicals formed,bond dissociation enthalpy (kJ/mol)
C-C,[CH]=C + [CH2]NC(=O)CN(C)C,390
C-N,[CH2]C=C + CN(C)CC([NH])=O,354
C-N,C=CC[NH] + CN(C)C[C]=O,411
C-C,C=CCN[C]=O + [CH2]N(C)C,341
C-N,[CH2]C(=O)NCC=C + C[N]C,328
C-N,C=CCNC(=O)C[N]C + [CH3],327
C-H,[CH]=CCNC(=O)CN(C)C + [H],465
C-H,C=[C]CNC(=O)CN(C)C + [H],457
C-H,C=C[CH]NC(=O)CN(C)C + [H],329
N-H,C=CC[N]C(=O)CN(C)C + [H],464
C-H,C=CCNC(=O)[CH]N(C)C + [H],376
C-H,[CH2]N(C)CC(=O)NCC=C + [H],392

**C=C(COC=CC(F)F)c1ccco1**

bond,radicals formed,bond dissociation enthalpy (kJ/mol)
C-C,C=[C]c1ccco1 + [CH2]OC=CC(F)F,392
C-O,[CH2]C(=C)c1ccco1 + [O]C=CC(F)F,231
C-O,C=C(C[O])c1ccco1 + [CH]=CC(F)F,428
C-C,[CH]=COCC(=C)c1ccco1 + F[CH]F,452
C-F,C=C(COC=C[CH]F)c1ccco1 + [F],446
C-C,C=[C]COC=CC(F)F + [c]1ccco1,524
C-H,[CH]=C(COC=CC(F)F)c1ccco1 + [H],475
C-H,C=C([CH]OC=CC(F)F)c1ccco1 + [H],363
C-H,C=C(CO[C]=CC(F)F)c1ccco1 + [H],458
C-H,C=C(COC=[C]C(F)F)c1ccco1 + [H],477
C-H,C=C(COC=C[C](F)F)c1ccco1 + [H],397
C-H,C=C(COC=CC(F)F)c1[c]cco1 + [H],503
C-H,C=C(COC=CC(F)F)c1c[c]co1 + [H],502
C-H,C=C(COC=CC(F)F)c1cc[c]o1 + [H],502